**Computed geometry (gas phase, Å, at the energy minimum)**

20
C4H8BN3O4
C 0.0506 1.2933 2.9161
O -0.7116 -2.2126 0.5699
H 1.2386 -2.0054 -0.0201
N -0.0260 0.4678 0.3408
C 0.0457 1.7838 0.6444
B -0.1448 -0.7497 -1.9902
O 0.0019 -2.0463 -1.6569
H -0.6183 -1.2766 0.8161
C 0.3022 -2.4791 -0.3202
N 0.0629 2.6058 -0.3944
H 0.1091 1.8520 3.8428
H -0.3861 -1.1500 -3.8721
H -0.8802 0.7306 2.8747
H 0.8911 0.6068 2.8350
O -0.3616 -0.3902 -3.2865
O 0.0956 2.2712 1.8797
H 0.4201 -3.5544 -0.3920
C -0.0586 0.4616 -0.9993
H -0.0249 2.0594 -2.3689
N -0.0056 1.7319 -1.4189

Structure: COc1n[nH]c(B(O)OCO)n1

17
C5H7N3O2
H -1.7899 -2.9513 -1.2658
H 2.2572 1.7016 1.6310
O 0.0073 -2.4001 -0.3858
H -1.3087 1.5811 -1.3203
C 1.3202 2.1542 1.9528
H 0.9183 1.5131 2.7362
H 1.4862 3.1594 2.3253
H -0.4192 -2.7893 -2.3792
H -0.4743 -4.1576 -1.2341
C -0.1788 -1.0862 -0.3969
O -0.1386 3.2145 0.3671
C 0.0198 0.9050 0.1699
N -0.9753 -0.4575 -1.2550
C 0.3643 2.1988 0.8034
C -0.7204 -3.1132 -1.3850
N 0.4581 -0.2997 0.5003
N -0.8261 0.8274 -0.8638

Structure: COc1n[nH]c(C(C)=O)n1